**Tautomers (calculated, isolated molecules, 298.15 K, ±0.5 kcal/mol)**

| tautomer A | tautomer B | ΔH (A to B) (kcal/mol) | ΔG (A to B) (kcal/mol) | B at equilibrium (%) |
| --- | --- | --- | --- | --- |
| COC(=O)CN(C)C(=O)CC#N | COC(O)=CN(C)C(=O)CC#N | 24.5 | 24.7 | <1 |
| COC(=O)CN(C)C(=O)CC#N | COC(O)=CN(C)C(O)=CC#N | 36.8 | 37.2 | <1 |
| COC(=O)CN(C)C(=O)CC#N | COC(=O)CN(C)C(O)=CC#N | 12.8 | 13.2 | <1 |